**Conformers (calculated, isolated molecules, atoms numbered as in the SMILES, hydrogens last, ±0.4 kJ/mol)**

CN(C)[C@H]1C[C@H]([C@@](O)(Cl)Br)C1:

{"conformer": "1", "shape": "C1-N2-C4-C5 -171°; C5-C6-C7-O8 -51°; C6-C7-O8-H22 180°", "energy_above_the_lowest_kj_per_mol": 0.0}
{"conformer": "2", "shape": "C1-N2-C4-C5 -171°; C5-C6-C7-O8 -172°; C6-C7-O8-H22 180°", "energy_above_the_lowest_kj_per_mol": 2.0}
{"conformer": "3", "shape": "C1-N2-C4-C5 71°; C5-C6-C7-O8 -52°; C6-C7-O8-H22 179°", "energy_above_the_lowest_kj_per_mol": 2.7}
{"conformer": "4", "shape": "C1-N2-C4-C5 -169°; C5-C6-C7-O8 67°; C6-C7-O8-H22 179°", "energy_above_the_lowest_kj_per_mol": 5.5}

CC(C)(C)CBS(C)(=O)=O:

{"conformer": "1", "shape": "C1-C2-C5-B6 179°; C2-C5-B6-S7 -161°; C5-B6-S7-C8 -164°", "energy_above_the_lowest_kj_per_mol": 0.0}
{"conformer": "2", "shape": "C1-C2-C5-B6 -180°; C2-C5-B6-S7 -180°; C5-B6-S7-C8 -180°", "energy_above_the_lowest_kj_per_mol": 0.9}
{"conformer": "3", "shape": "C1-C2-C5-B6 -171°; C2-C5-B6-S7 127°; C5-B6-S7-C8 -175°", "energy_above_the_lowest_kj_per_mol": 2.3}
{"conformer": "4", "shape": "C1-C2-C5-B6 167°; C2-C5-B6-S7 -118°; C5-B6-S7-C8 163°", "energy_above_the_lowest_kj_per_mol": 2.4}
{"conformer": "5", "shape": "C1-C2-C5-B6 60°; C2-C5-B6-S7 115°; C5-B6-S7-C8 6°", "energy_above_the_lowest_kj_per_mol": 5.3}

O=C(O)COCOCF:

{"conformer": "1", "shape": "O1-C2-O3-H10 0°; O1-C2-C4-O5 176°; C2-C4-O5-C6 81°; C4-O5-C6-O7 69°; O5-C6-O7-C8 71°", "energy_above_the_lowest_kj_per_mol": 0.0}
{"conformer": "2", "shape": "O1-C2-O3-H10 180°; O1-C2-C4-O5 179°; C2-C4-O5-C6 178°; C4-O5-C6-O7 67°; O5-C6-O7-C8 72°; hydrogen bond O3-H···O5 1.94 Å", "energy_above_the_lowest_kj_per_mol": 0.3}
{"conformer": "3", "shape": "O1-C2-O3-H10 177°; O1-C2-C4-O5 -177°; C2-C4-O5-C6 102°; C4-O5-C6-O7 -76°; O5-C6-O7-C8 -87°; hydrogen bond O3-H···O5 2.13 Å", "energy_above_the_lowest_kj_per_mol": 1.5}
{"conformer": "4", "shape": "O1-C2-O3-H10 -1°; O1-C2-C4-O5 153°; C2-C4-O5-C6 165°; C4-O5-C6-O7 -69°; O5-C6-O7-C8 -69°", "energy_above_the_lowest_kj_per_mol": 3.4}
{"conformer": "5", "shape": "O1-C2-O3-H10 -1°; O1-C2-C4-O5 -9°; C2-C4-O5-C6 74°; C4-O5-C6-O7 116°; O5-C6-O7-C8 -56°", "energy_above_the_lowest_kj_per_mol": 4.2}

CO/C=C\P:

{"conformer": "1", "shape": "C1-O2-C3-C4 -179°; C3-C4-P5-H11 40°", "energy_above_the_lowest_kj_per_mol": 0.0}
{"conformer": "2", "shape": "C1-O2-C3-C4 -172°; C3-C4-P5-H11 13°", "energy_above_the_lowest_kj_per_mol": 2.1}
{"conformer": "3", "shape": "C1-O2-C3-C4 0°; C3-C4-P5-H11 -133°", "energy_above_the_lowest_kj_per_mol": 5.7}
{"conformer": "4", "shape": "C1-O2-C3-C4 0°; C3-C4-P5-H11 48°", "energy_above_the_lowest_kj_per_mol": 18.7}